Calculated electron affinities of radicals (gas phase, 298.15 K, machine-learned potential, ±0.5 kcal/mol):

radical: anion, electron affinity (kcal/mol)
[NH]c1ccc(C2NC(=O)C2C=O)cc1: [NH-]c1ccc(C2NC(=O)C2C=O)cc1, 48.7
Nc1ccc(C2[N]C(=O)C2C=O)cc1: Nc1ccc(C2[N-]C(=O)C2C=O)cc1, 75.9
Nc1ccc(C2NC(=O)[C]2C=O)cc1: Nc1ccc(C2NC(=O)[C-]2C=O)cc1, 67.3
[O]C(=O)C1C(=O)NC1CO: O=C([O-])C1C(=O)NC1CO, 97.4
O=C(O)[C]1C(=O)NC1CO: O=C(O)[C-]1C(=O)NC1CO, 75.3
O=C(O)C1C(=O)[N]C1CO: O=C(O)C1C(=O)[N-]C1CO, 89.9
[O]CC1NC(=O)C1C(=O)O: O=C(O)C1C(=O)NC1C[O-], 65.1
[O]C(=O)C1C(=O)NC1O: O=C([O-])C1C(=O)NC1O, 99.9
O=C(O)[C]1C(=O)NC1O: O=C(O)[C-]1C(=O)NC1O, 75.4
O=C(O)C1C(=O)[N]C1O: O=C(O)C1C(=O)[N-]C1O, 84.6
[O]C(=O)C1C(=O)NC1c1ccc(F)cc1: O=C([O-])C1C(=O)NC1c1ccc(F)cc1, 91.8
O=C(O)[C]1C(=O)NC1c1ccc(F)cc1: O=C(O)[C-]1C(=O)NC1c1ccc(F)cc1, 75.2
O=C(O)C1C(=O)[N]C1c1ccc(F)cc1: O=C(O)C1C(=O)[N-]C1c1ccc(F)cc1, 88.8
[O]C(=O)C1NC(=O)C1OC(F)(F)F: O=C([O-])C1NC(=O)C1OC(F)(F)F, 101.5
O=C(O)[C]1NC(=O)C1OC(F)(F)F: O=C(O)[C-]1NC(=O)C1OC(F)(F)F, 51.8
O=C(O)C1[N]C(=O)C1OC(F)(F)F: O=C(O)C1[N-]C(=O)C1OC(F)(F)F, 95.3
O=C1NC(C(=O)O)[C]1OC(F)(F)F: O=C1NC(C(=O)O)[C-]1OC(F)(F)F, 65.5
[O]C(=O)C1NC(=O)C1Oc1ccccc1: O=C([O-])C1NC(=O)C1Oc1ccccc1, 101.4
O=C(O)[C]1NC(=O)C1Oc1ccccc1: O=C(O)[C-]1NC(=O)C1Oc1ccccc1, 49.4
O=C1NC(C(=O)O)[C]1Oc1ccccc1: O=C1NC(C(=O)O)[C-]1Oc1ccccc1, 55.1
[O]C(=O)CC1C(=O)NC1c1ccc(F)cc1: O=C([O-])CC1C(=O)NC1c1ccc(F)cc1, 90.9
O=C(O)[CH]C1C(=O)NC1c1ccc(F)cc1: O=C(O)[CH-]C1C(=O)NC1c1ccc(F)cc1, 55.3
O=C(O)C[C]1C(=O)NC1c1ccc(F)cc1: O=C(O)C[C-]1C(=O)NC1c1ccc(F)cc1, 49.2
O=C(O)CC1C(=O)[N]C1c1ccc(F)cc1: O=C(O)CC1C(=O)[N-]C1c1ccc(F)cc1, 76.5
[O]C(=O)CC1CC(=O)N1: O=C([O-])CC1CC(=O)N1, 91.3
O=C(O)[CH]C1CC(=O)N1: O=C(O)[CH-]C1CC(=O)N1, 54.7
O=C(O)CC1[CH]C(=O)N1: O=C(O)CC1[CH-]C(=O)N1, 44.7
O=C(O)CC1CC(=O)[N]1: O=C(O)CC1CC(=O)[N-]1, 85.5
[O]C(=O)CC1CNC1=O: O=C([O-])CC1CNC1=O, 86.0
O=C(O)[CH]C1CNC1=O: O=C(O)[CH-]C1CNC1=O, 48.8
O=C(O)C[C]1CNC1=O: O=C(O)C[C-]1CNC1=O, 56.2
O=C(O)CC1C[N]C1=O: O=C(O)CC1C[N-]C1=O, 77.5
[O]C(=O)CC1NC(=O)C1c1ccco1: O=C([O-])CC1NC(=O)C1c1ccco1, 92.1
O=C(O)[CH]C1NC(=O)C1c1ccco1: O=C(O)[CH-]C1NC(=O)C1c1ccco1, 57.0
O=C(O)CC1[N]C(=O)C1c1ccco1: O=C(O)CC1[N-]C(=O)C1c1ccco1, 77.3
O=C(O)CC1NC(=O)[C]1c1ccco1: O=C(O)CC1NC(=O)[C-]1c1ccco1, 44.2
O=C1[CH]C(B(O)O)N1: O=C1[CH-]C(B(O)O)N1, 45.1
[O]B(O)C1CC(=O)N1: O=C1CC(B([O-])O)N1, 77.4
O=C1CC(B(O)O)[N]1: O=C1CC(B(O)O)[N-]1, 68.7
O=C1[CH]C(C(=O)O)N1: O=C1[CH-]C(C(=O)O)N1, 58.1
O=C1C[C](C(=O)O)N1: O=C1C[C-](C(=O)O)N1, 38.3
[O]C(=O)C1CC(=O)N1: O=C1CC(C(=O)[O-])N1, 93.3
O=C1CC(C(=O)O)[N]1: O=C1CC(C(=O)O)[N-]1, 85.3